Heats of reaction, computed (gas phase, 298.15 K, machine-learned potential, ±0.03 eV):

| reaction | type | ΔH (eV) |
| --- | --- | --- |
| CS(=O)CC(=O)NCC(N)=O + O (water) -> CSCC(=O)NCC(N)=O + OO (hydrogen peroxide) | reverse of the oxidation of the sulfur atom with hydrogen peroxide | 2.268 |
| NC(=O)CNC(=O)CSCCl + Cl (hydrogen chloride) -> CSCC(=O)NCC(N)=O + ClCl (chlorine) | reverse of the chlorination of a saturated carbon | 1.159 |
| CC(=O)NCC(N)=O + CSC (dimethyl sulfide) -> CSCC(=O)NCC(N)=O + C (methane) | reverse of the exchange of groups with methane | -0.176 |
| CSCC(=O)NC(Cl)C(N)=O + Cl (hydrogen chloride) -> CSCC(=O)NCC(N)=O + ClCl (chlorine) | reverse of the chlorination of a saturated carbon | 1.229 |
| CS(=O)CC(=O)NCCN + O (water) -> CSCC(=O)NCCN + OO (hydrogen peroxide) | reverse of the oxidation of the sulfur atom with hydrogen peroxide | 2.303 |
| CC(=O)NCCN + CSC (dimethyl sulfide) -> CSCC(=O)NCCN + C (methane) | reverse of the exchange of groups with methane | -0.172 |
| CSCC(=O)NCC(N)Cl + Cl (hydrogen chloride) -> CSCC(=O)NCCN + ClCl (chlorine) | reverse of the chlorination of a saturated carbon | 1.576 |
| CSCC(=O)O + NCCN -> CSCC(=O)NCCN + O (water) | reverse of the hydrolysis of the C(=O)-N bond | -0.411 |
| CCNC(=O)CSC + Cc1ccccc1 (toluene) -> CSCC(=O)NCCc1ccccc1 + C (methane) | reverse of the exchange of groups with methane | -0.200 |
| CSCC(=O)NCCc1cccc(Cl)c1 + Cl (hydrogen chloride) -> CSCC(=O)NCCc1ccccc1 + ClCl (chlorine) | reverse of the chlorination of the aromatic ring | 1.285 |
| CSCC(=O)NCCc1ccccc1[N+](=O)[O-] + O (water) -> CSCC(=O)NCCc1ccccc1 + O[N+](=O)[O-] (nitric acid) | reverse of the nitration of the aromatic ring with nitric acid | 1.213 |
| CCc1ccccc1 (ethylbenzene) + CNC(=O)CSC -> CSCC(=O)NCCc1ccccc1 + C (methane) | reverse of the exchange of groups with methane | -0.293 |
| CCSC + O=CNCCl -> CSCC(=O)NCCl + C (methane) | reverse of the exchange of groups with methane | -0.522 |
| CSCC(=O)O + NCCl -> CSCC(=O)NCCl + O (water) | reverse of the hydrolysis of the C(=O)-N bond | -0.214 |
| CSCC(=O)NC(Cl)Cl + Cl (hydrogen chloride) -> CSCC(=O)NCCl + ClCl (chlorine) | reverse of the chlorination of a saturated carbon | 1.102 |
| CSCC(=O)NCO + Cl (hydrogen chloride) -> CSCC(=O)NCCl + O (water) | reverse of the exchange of chlorine for hydroxyl | -0.062 |
| CC(=O)NCN(C)C + CSC (dimethyl sulfide) -> CSCC(=O)NCN(C)C + C (methane) | reverse of the exchange of groups with methane | -0.200 |
| CN(C)CN + CSCC(=O)O -> CSCC(=O)NCN(C)C + O (water) | reverse of the hydrolysis of the C(=O)-N bond | -0.379 |
| CN(C)CNC(=O)CSCCl + Cl (hydrogen chloride) -> CSCC(=O)NCN(C)C + ClCl (chlorine) | reverse of the chlorination of a saturated carbon | 1.096 |
| CSCC(=O)NCN(C)CCl + Cl (hydrogen chloride) -> CSCC(=O)NCN(C)C + ClCl (chlorine) | reverse of the chlorination of a saturated carbon | 1.485 |
| CC(=O)NCNC(=O)CS(C)=O + O (water) -> CSCC(=O)NCNC(C)=O + OO (hydrogen peroxide) | reverse of the oxidation of the sulfur atom with hydrogen peroxide | 2.247 |
| CC (ethane) + CSCC(=O)NCNC=O -> CSCC(=O)NCNC(C)=O + C (methane) | reverse of the exchange of groups with methane | -0.405 |
| CC(=O)O (acetic acid) + CSCC(=O)NCN -> CSCC(=O)NCNC(C)=O + O (water) | reverse of the hydrolysis of the C(=O)-N bond | -0.291 |
| CCSC + O=CNCO -> CSCC(=O)NCO + C (methane) | reverse of the exchange of groups with methane | -0.461 |
| CSC(Cl)C(=O)NCO + Cl (hydrogen chloride) -> CSCC(=O)NCO + ClCl (chlorine) | reverse of the chlorination of a saturated carbon | 1.087 |
| CS(=O)CC(=O)NCO + O (water) -> CSCC(=O)NCO + OO (hydrogen peroxide) | reverse of the oxidation of the sulfur atom with hydrogen peroxide | 2.342 |
| CSCC(=O)O + NCO -> CSCC(=O)NCO + O (water) | reverse of the hydrolysis of the C(=O)-N bond | -0.376 |
| O=C(CSCCl)NC[N+](=O)[O-] + Cl (hydrogen chloride) -> CSCC(=O)NC[N+](=O)[O-] + ClCl (chlorine) | reverse of the chlorination of a saturated carbon | 1.045 |
| CC(=O)NC[N+](=O)[O-] + CSC (dimethyl sulfide) -> CSCC(=O)NC[N+](=O)[O-] + C (methane) | reverse of the exchange of groups with methane | -0.222 |
| CSCC(=O)O + NC[N+](=O)[O-] -> CSCC(=O)NC[N+](=O)[O-] + O (water) | reverse of the hydrolysis of the C(=O)-N bond | -0.326 |
| CS(=O)CC(=O)NC[N+](=O)[O-] + O (water) -> CSCC(=O)NC[N+](=O)[O-] + OO (hydrogen peroxide) | reverse of the oxidation of the sulfur atom with hydrogen peroxide | 2.354 |
| CSCC(=O)NCc1ccc(C#N)cc1Cl + Cl (hydrogen chloride) -> CSCC(=O)NCc1ccc(C#N)cc1 + ClCl (chlorine) | reverse of the chlorination of the aromatic ring | 1.236 |
| CSCC(=O)NCc1ccc(C#N)c(Cl)c1 + Cl (hydrogen chloride) -> CSCC(=O)NCc1ccc(C#N)cc1 + ClCl (chlorine) | reverse of the chlorination of the aromatic ring | 1.185 |
| C#N (hydrogen cyanide) + CSCC(=O)NCc1ccc(C)cc1 -> CSCC(=O)NCc1ccc(C#N)cc1 + C (methane) | reverse of the exchange of groups with methane | -0.383 |
| CSCC(=O)O + N#Cc1ccc(CN)cc1 -> CSCC(=O)NCc1ccc(C#N)cc1 + O (water) | reverse of the hydrolysis of the C(=O)-N bond | -0.407 |
| CSCNC(=O)CCl + Br (hydrogen bromide) -> CSCNC(=O)CBr + Cl (hydrogen chloride) | reverse of the exchange of bromine for chlorine | -0.086 |
| CCBr (bromoethane) + CSCNC=O -> CSCNC(=O)CBr + C (methane) | reverse of the exchange of groups with methane | -0.296 |
| CSCNC(=O)C(Cl)Br + Cl (hydrogen chloride) -> CSCNC(=O)CBr + ClCl (chlorine) | reverse of the chlorination of a saturated carbon | 1.037 |
| CS(=O)CNC(=O)CBr + O (water) -> CSCNC(=O)CBr + OO (hydrogen peroxide) | reverse of the oxidation of the sulfur atom with hydrogen peroxide | 2.260 |
| N#CCC(=O)NCSCCl + Cl (hydrogen chloride) -> CSCNC(=O)CC#N + ClCl (chlorine) | reverse of the chlorination of a saturated carbon | 1.158 |
| CCC#N + CSCNC=O -> CSCNC(=O)CC#N + C (methane) | reverse of the exchange of groups with methane | -0.295 |
| CSCNC(=O)C(Cl)C#N + Cl (hydrogen chloride) -> CSCNC(=O)CC#N + ClCl (chlorine) | reverse of the chlorination of a saturated carbon | 0.884 |
| CSCN + N#CCC(=O)O -> CSCNC(=O)CC#N + O (water) | reverse of the hydrolysis of the C(=O)-N bond | -0.391 |
| CC(C)(C)CC(=O)O + CSCN -> CSCNC(=O)CC(C)(C)C + O (water) | reverse of the hydrolysis of the C(=O)-N bond | -0.255 |
| CC(C)(C)C (neopentane) + CSCNC(C)=O -> CSCNC(=O)CC(C)(C)C + C (methane) | reverse of the exchange of groups with methane | -0.090 |
| CSCNC(=O)CC(C)(C)CCl + Cl (hydrogen chloride) -> CSCNC(=O)CC(C)(C)C + ClCl (chlorine) | reverse of the chlorination of a saturated carbon | 1.333 |
| CCC(C)(C)C + CSCNC=O -> CSCNC(=O)CC(C)(C)C + C (methane) | reverse of the exchange of groups with methane | -0.419 |